Calculated effects of one substituent (gas phase, 298.15 K, machine-learned potential, ±2 kJ/mol):

Bond dissociation enthalpy:

substituent: molecule, product, bond dissociation enthalpy (kJ/mol)
- vinyl: C=CCC(=O)OCC(C)(C)C, C=C[CH]C(=O)OCC(C)(C)C + [H], 340.7
- acetamido: CC(=O)NCC(=O)OCC(C)(C)C, CC(=O)N[CH]C(=O)OCC(C)(C)C + [H], 352.6
- hydroxy: CC(C)(C)COC(=O)CO, CC(C)(C)COC(=O)[CH]O + [H], 354.9
- methylthio: CSCC(=O)OCC(C)(C)C, CS[CH]C(=O)OCC(C)(C)C + [H], 362.5
- ethyl: CCCC(=O)OCC(C)(C)C, CC[CH]C(=O)OCC(C)(C)C + [H], 395.6
- isopropyl: CC(C)CC(=O)OCC(C)(C)C, CC(C)[CH]C(=O)OCC(C)(C)C + [H], 396.4
- methoxycarbonyl: COC(=O)CC(=O)OCC(C)(C)C, COC(=O)[CH]C(=O)OCC(C)(C)C + [H], 405.8
- H: CC(=O)OCC(C)(C)C, [CH2]C(=O)OCC(C)(C)C + [H], 412.1

- phenyl: NC(=O)c1ccc2nc(-c3ccccc3)[nH]c2c1, NC(=O)c1ccc2c(c1)[N]C(c1ccccc1)=N2 + [H], 403.6
- acetamido: CC(=O)Nc1nc2ccc(C(N)=O)cc2[nH]1, CC(=O)NC1=Nc2ccc(C(N)=O)cc2[N]1 + [H], 405.6
- isopropyl: CC(C)c1nc2ccc(C(N)=O)cc2[nH]1, CC(C)C1=Nc2ccc(C(N)=O)cc2[N]1 + [H], 416.6
- methyl: Cc1nc2ccc(C(N)=O)cc2[nH]1, CC1=Nc2ccc(C(N)=O)cc2[N]1 + [H], 417.2
- hydroxymethyl: NC(=O)c1ccc2nc(CO)[nH]c2c1, NC(=O)c1ccc2c(c1)[N]C(CO)=N2 + [H], 419.6
- methylsulfonyl: CS(=O)(=O)c1nc2ccc(C(N)=O)cc2[nH]1, CS(=O)(=O)C1=Nc2ccc(C(N)=O)cc2[N]1 + [H], 433.7
- formyl: NC(=O)c1ccc2nc(C=O)[nH]c2c1, NC(=O)c1ccc2c(c1)[N]C(C=O)=N2 + [H], 442.2
- methoxycarbonyl: COC(=O)c1nc2ccc(C(N)=O)cc2[nH]1, COC(=O)C1=Nc2ccc(C(N)=O)cc2[N]1 + [H], 442.9

Proton affinity:

substituent: molecule, product, proton affinity (kJ/mol)
- methylsulfonyl: C=CC(OC(C)=O)S(C)(=O)=O, C=CC(OC(C)=[OH+])S(C)(=O)=O, 833.3
- ethyl: C=CC(CC)OC(C)=O, C=CC(CC)OC(C)=[OH+], 851.1
- propynyl: C=CC(C#CC)OC(C)=O, C=CC(C#CC)OC(C)=[OH+], 855.7
- phenoxy: C=CC(OC(C)=O)Oc1ccccc1, C=CC(OC(C)=[OH+])Oc1ccccc1, 858.7
- amino: C=CC(N)OC(C)=O, C=CC(N)OC(C)=[OH+], 868.4
- 4-aminophenyl: C=CC(OC(C)=O)c1ccc(N)cc1, C=CC(OC(C)=[OH+])c1ccc(N)cc1, 879.9
- 2-oxopropyl: C=CC(CC(C)=O)OC(C)=O, C=CC(CC(C)=O)OC(C)=[OH+], 884.2
- methoxymethyl: C=CC(COC)OC(C)=O, C=CC(COC)OC(C)=[OH+], 894.7